**Calculated enthalpies of homolysis (gas phase, 298.15 K, some bonds left out, ±2 kJ/mol)**

Cc1ccc(CC(=O)NO)cc1:

bond,radicals formed,enthalpy of homolysis (kJ/mol)
N-O,Cc1ccc(CC([NH])=O)cc1 + [OH] (hydroxyl radical),298.8
O-H,Cc1ccc(CC(=O)N[O])cc1 + [H] (hydrogen atom),331.3
C-N,Cc1ccc(C[C]=O)cc1 + [NH]O,332.8
N-H,Cc1ccc(CC(=O)[N]O)cc1 + [H] (hydrogen atom),361.1
C-H,Cc1ccc([CH]C(=O)NO)cc1 + [H] (hydrogen atom),373.7
C-H,[CH2]c1ccc(CC(=O)NO)cc1 + [H] (hydrogen atom),375.2
C-C,Cc1cc[c]cc1 + [CH2]C(=O)NO,418.1
C-C,[CH3] (methyl radical) + O=C(Cc1cc[c]cc1)NO,434.2
C-H,Cc1[c]cc(CC(=O)NO)cc1 + [H] (hydrogen atom),471.8
C-H,Cc1c[c]c(CC(=O)NO)cc1 + [H] (hydrogen atom),472.5

OCC(CO)CCl:

bond,radicals formed,enthalpy of homolysis (kJ/mol)
C-Cl,[CH2]C(CO)CO + [Cl] (chlorine atom),357.2
C-C,[CH2]O + OC[CH]CCl,363.5
C-C,OC[CH]CO + [CH2]Cl,374.8
C-H,O[CH]C(CO)CCl + [H] (hydrogen atom),392.3
C-O,[OH] (hydroxyl radical) + [CH2]C(CO)CCl,400.4
C-H,OC[C](CO)CCl + [H] (hydrogen atom),403.4
C-H,OCC([CH]Cl)CO + [H] (hydrogen atom),410.7
O-H,[O]CC(CO)CCl + [H] (hydrogen atom),445.5

NC(=O)C1CCCC1C(=O)O:

bond,radicals formed,enthalpy of homolysis (kJ/mol)
C-C,N[C]=O + O=C(O)C1[CH]CCC1,364.6
C-H,NC(=O)C1CCC[C]1C(=O)O + [H] (hydrogen atom),366.8
C-H,NC(=O)[C]1CCCC1C(=O)O + [H] (hydrogen atom),371.6
C-C,NC(=O)C1[CH]CCC1 + O=[C]O,386.4
C-H,NC(=O)C1C[CH]CC1C(=O)O + [H] (hydrogen atom),406.0
C-H,NC(=O)C1CC[CH]C1C(=O)O + [H] (hydrogen atom),407.2
C-H,NC(=O)C1[CH]CCC1C(=O)O + [H] (hydrogen atom),408.2
C-N,[NH2] (amino radical) + O=[C]C1CCCC1C(=O)O,422.9
C-O,NC(=O)C1CCCC1[C]=O + [OH] (hydroxyl radical),460.6
O-H,NC(=O)C1CCCC1C([O])=O + [H] (hydrogen atom),462.5
N-H,[NH]C(=O)C1CCCC1C(=O)O + [H] (hydrogen atom),477.9

C=CC(OC=CC(=O)O)C(=O)O:

bond,radicals formed,enthalpy of homolysis (kJ/mol)
C-O,C=C[CH]C(=O)O + [O]C=CC(=O)O,188.2
C-C,C=C[CH]OC=CC(=O)O + O=[C]O,296.7
C-H,C=C[C](OC=CC(=O)O)C(=O)O + [H] (hydrogen atom),327.6
C-C,[CH]=C (vinyl radical) + O=C(O)[CH]OC=CC(=O)O,376.0
C-O,C=CC([O])C(=O)O + [CH]=CC(=O)O,427.9
C-C,[CH]=COC(C=C)C(=O)O + O=[C]O,444.7
C-O,C=CC([C]=O)OC=CC(=O)O + [OH] (hydroxyl radical),451.5
C-H,C=CC(O[C]=CC(=O)O)C(=O)O + [H] (hydrogen atom),451.7
C-O,C=CC(OC=C[C]=O)C(=O)O + [OH] (hydroxyl radical),451.7
O-H,C=CC(OC=CC([O])=O)C(=O)O + [H] (hydrogen atom),454.1
O-H,C=CC(OC=CC(=O)O)C([O])=O + [H] (hydrogen atom),459.9
C-H,C=[C]C(OC=CC(=O)O)C(=O)O + [H] (hydrogen atom),462.0
C-H,[CH]=CC(OC=CC(=O)O)C(=O)O + [H] (hydrogen atom),467.3
C-H,C=CC(OC=[C]C(=O)O)C(=O)O + [H] (hydrogen atom),470.6